# Computed acidities (isolated molecules, 298.15 K, ±0.02 eV)

## C=CCNC=CC(C)(C)C

ion formed: atom | deprotonation enthalpy (eV)
C=CC[N-]C=CC(C)(C)C: N | 15.914

## CN(C)c1ncc(C(N)=O)cc1S(N)(=O)=O

CN(C)c1ncc(C(N)=O)cc1S([NH-])(=O)=O: N | 14.493
CN(C)c1ncc(C([NH-])=O)cc1S(N)(=O)=O: N | 14.817

## C=Cc1ccc2c(-c3ccccc3)c[nH]c2c1

C=Cc1ccc2c(-c3ccccc3)c[n-]c2c1: N | 14.739

## CS(=O)(=O)C1CC(=O)N(O)C1

CS(=O)(=O)C1CC(=O)N([O-])C1: O | 14.823
CS(=O)(=O)C1[CH-]C(=O)N(O)C1: C | 14.872
CS(=O)(=O)[C-]1CC(=O)N(O)C1: C | 15.325
[CH2-]S(=O)(=O)C1CC(=O)N(O)C1: C | 15.349

## C=Cc1cccc(NC(=O)CF)c1

C=Cc1cccc([N-]C(=O)CF)c1: N | 14.923
C=Cc1cccc(NC(=O)[CH-]F)c1: C | 15.873